Computed isomers (gas phase, 298.15 K)

C5H8ClNO3S (±0.2 kcal/mol):

isomer: ΔH relative to the lowest isomer listed (kcal/mol)
CS(=O)(=O)[C@H]1C(=O)N[C@@H]1CCl: 0.0
CS(=O)(=O)[C@H]1C(=O)N[C@H]1CCl: 0.9

C8H8FN (±0.2 kcal/mol):

N/C=C\c1cccc(F)c1: 0.0
N/C=C/c1cccc(F)c1: 0.3

C5H9NO2Si (±0.19 kcal/mol):

C=CCC(=O)O/N=C\[SiH3]: 0.0
C=CCC(=O)O/N=C/[SiH3]: 0.3

C19H29NOS (±0.3 kcal/mol):

CCOc1cccc(CS[C@H]2CCCC[C@@H]3CCN[C@@H]3C2)c1: 0.0
CCOc1cccc(CS[C@H]2CCCC[C@@H]3CCN[C@H]3C2)c1: 2.6
CCOc1cccc(CS[C@H]2CCCC[C@H]3CCN[C@H]3C2)c1: 3.8
CCOc1cccc(CS[C@H]2CCCC[C@H]3CCN[C@@H]3C2)c1: 4.1

C7H12F3NO (±0.2 kcal/mol):

CN(C)[C@H]1C[C@H](C(F)(F)F)CO1: 0.0
CN(C)[C@H]1C[C@@H](C(F)(F)F)CO1: 0.2

C6H6FNO (±0.4 kcal/mol):

Nc1cccc(F)c1O: 0.0
ONc1ccccc1F: 40.1
Fc1cc(C2CC2)on1: 58.6